Enthalpies of isomers, calculated (gas phase, 298.15 K)

C10H9F3O (±0.2 kcal/mol):

isomer	enthalpy above the lowest of these (kcal/mol)
CO/C=C\c1ccc(C(F)(F)F)cc1	0.5
CO/C=C/c1ccc(C(F)(F)F)cc1	0.0

C7H12N4OS (±0.6 kcal/mol):

isomer	enthalpy above the lowest of these (kcal/mol)
C1CC[C@H](CNc2nnon2)SC1	61.6
CS[C@H]1CNC[C@@H]1Oc1cn[nH]n1	43.7
O[C@H]1CCS[C@H]1NCc1cnn[nH]1	34.0
CNCN(C(C)=O)c1nsc(C)n1	0.0